**Effects of one substituent (computed, isolated molecules, 298.15 K, machine-learned potential, ±0.5 kcal/mol)**

Bond dissociation enthalpy:

| substituent | molecule | product | bond dissociation enthalpy (kcal/mol) |
| --- | --- | --- | --- |
| mercapto | C#CCOC(=O)C(O)S | C#CCOC(=O)[CH]S + [OH] | 79.8 |
| amino | C#CCOC(=O)C(N)O | C#CCOC(=O)[CH]N + [OH] | 79.8 |
| cyclopropyl | C#CCOC(=O)C(O)C1CC1 | C#CCOC(=O)[CH]C1CC1 + [OH] | 86.8 |
| tert-butyl | C#CCOC(=O)C(O)C(C)(C)C | C#CCOC(=O)[CH]C(C)(C)C + [OH] | 90.3 |
| chloro | C#CCOC(=O)C(O)Cl | C#CCOC(=O)[CH]Cl + [OH] | 90.5 |
| bromo | C#CCOC(=O)C(O)Br | C#CCOC(=O)[CH]Br + [OH] | 91.7 |
| aminomethyl | C#CCOC(=O)C(O)CN | C#CCOC(=O)[CH]CN + [OH] | 91.9 |
| nitro | C#CCOC(=O)C(O)[N+](=O)[O-] | C#CCOC(=O)[CH][N+](=O)[O-] + [OH] | 97.0 |

| substituent | molecule | product | bond dissociation enthalpy (kcal/mol) |
| --- | --- | --- | --- |
| acetyl | CCNCC(C)=O | C[CH]NCC(C)=O + [H] | 91.4 |
| H | CCNC | C[CH]NC + [H] | 91.5 |
| formyl | CCNCC=O | C[CH]NCC=O + [H] | 91.5 |
| ethyl | CCCNCC | C[CH]NCCC + [H] | 91.7 |
| dimethylamino | CCNCN(C)C | C[CH]NCN(C)C + [H] | 91.9 |
| methoxycarbonyl | CCNCC(=O)OC | C[CH]NCC(=O)OC + [H] | 92.2 |
| methoxy | CCNCOC | C[CH]NCOC + [H] | 92.5 |
| methylsulfonyl | CCNCS(C)(=O)=O | C[CH]NCS(C)(=O)=O + [H] | 93.8 |

Esterification with methanol with CO:

| substituent | molecule | product | reaction enthalpy (kcal/mol) |
| --- | --- | --- | --- |
| methylsulfinyl | CS(=O)N(C(=O)O)c1cccs1 | COC(=O)N(c1cccs1)S(C)=O + O | -5.0 |
| hydroxy | O=C(O)N(O)c1cccs1 | COC(=O)N(O)c1cccs1 + O | -4.9 |
| H | O=C(O)Nc1cccs1 | COC(=O)Nc1cccs1 + O | -4.6 |
| allyl | C=CCN(C(=O)O)c1cccs1 | C=CCN(C(=O)OC)c1cccs1 + O | -4.6 |
| methyl | CN(C(=O)O)c1cccs1 | COC(=O)N(C)c1cccs1 + O | -4.4 |
| oxiranyl | O=C(O)N(c1cccs1)C1CO1 | COC(=O)N(c1cccs1)C1CO1 + O | -3.8 |
| 4-fluorophenyl | O=C(O)N(c1ccc(F)cc1)c1cccs1 | COC(=O)N(c1ccc(F)cc1)c1cccs1 + O | -3.6 |